Computed reaction enthalpies from bond strengths (gas phase, 298.15 K, bond dissociation enthalpies in kcal/mol, machine-learned potential, ±0.5 kcal/mol)

CSCS(=O)(=O)NCCN + Cl → CSCS(=O)(=O)NC(Cl)CN + [H][H]; broken C-H in CSCS(=O)(=O)NCCN 93.4, Cl-H in Cl 103.0; formed C-Cl in CSCS(=O)(=O)NC(Cl)CN 79.5, H-H in [H][H] 104.1; ΔH 196.4 - 183.6 = 12.8 kcal/mol